Isomers (calculated, gas phase, 298.15 K)

C4H7ClOS (±0.007 eV):

isomer: enthalpy above the lowest of these (eV)
CS/C=C/[C@H](O)Cl: 0.016
CS/C=C\[C@H](O)Cl: 0.000

C4H3N3O4 (±0.02 eV):

O=C(O)c1c[nH]c([N+](=O)[O-])n1: 0.113
O=C(O)c1nc([N+](=O)[O-])c[nH]1: 0.000
NC(=O)c1coc([N+](=O)[O-])n1: 0.799
NC(=O)c1nc([N+](=O)[O-])co1: 0.676

C20H30O2S (±0.014 eV):

O[C@H](c1ccsc1)[C@@H]1CCCC[C@]23CCCCO[C@H]2CCC[C@@H]13: 0.179
O[C@H](c1ccsc1)[C@H]1CCCC[C@@]23CCCCO[C@H]2CCC[C@@H]13: 0.000
O[C@H](c1ccsc1)[C@H]1CCCC[C@@]23CCCCO[C@H]2CCC[C@H]13: 0.310
O[C@H](c1ccsc1)[C@H]1CCCC[C@]23CCCCO[C@@H]2CCC[C@@H]13: 0.404